Computed forces (±0.2 kcal/mol/Å), one bond to hydrogen stretched or pressed. Atoms in the order of the SMILES, hydrogens last

molecule,bond,relaxed length (Å),length (Å),"force on H, away from its neighbour (kcal/mol/Å)",energy above the relaxed shape (kcal/mol)
C=C[C@@H](OC/C=C\[S@@](C)=O)c1ccc(N)cc1,C5–H22,1.097,1.207,-56.6,3.5
O=CCC#Cc1ccc([N+](=O)[O-])cc1,C3–H17,1.089,1.002,86.0,3.4
CP(C)CP(C)(C)=O,C3–H12,1.090,1.200,-61.1,3.7
N#Cc1ccc(CC(=O)OC(=O)CB(O)O)cc1,C13–H23,1.086,1.412,-106.1,23.4
CN(/C=C/c1ccc([N+](=O)[O-])cc1)CCC#N,C15–H30,1.091,0.960,145.3,8.3
O=C1N[C@@H](B(O)O)[C@@H]1CCO,O6–H14,0.969,1.259,-109.1,23.4